Effects of one substituent, computed (gas phase, 298.15 K, ±0.5 kcal/mol)

**Bond dissociation enthalpy**

{"substituent": "cyclobutyl", "molecule": "NC(=O)CBC1CCC1", "product": "NC(=O)[CH]BC1CCC1 + [H]", "bond_dissociation_enthalpy_kcal_per_mol": 92.4}
{"substituent": "methyl", "molecule": "CBCC(N)=O", "product": "CB[CH]C(N)=O + [H]", "bond_dissociation_enthalpy_kcal_per_mol": 93.6}
{"substituent": "H", "molecule": "BCC(N)=O", "product": "B[CH]C(N)=O + [H]", "bond_dissociation_enthalpy_kcal_per_mol": 90.8}
{"substituent": "isopropyl", "molecule": "CC(C)BCC(N)=O", "product": "CC(C)B[CH]C(N)=O + [H]", "bond_dissociation_enthalpy_kcal_per_mol": 92.6}
{"substituent": "chloromethyl", "molecule": "NC(=O)CBCCl", "product": "NC(=O)[CH]BCCl + [H]", "bond_dissociation_enthalpy_kcal_per_mol": 92.9}
{"substituent": "benzyl", "molecule": "NC(=O)CBCc1ccccc1", "product": "NC(=O)[CH]BCc1ccccc1 + [H]", "bond_dissociation_enthalpy_kcal_per_mol": 93.0}

**Proton affinity**

{"substituent": "ethyl", "molecule": "CCc1cc(N(C)C)n[nH]1", "product": "CCc1cc(N(C)C)[nH+][nH]1", "proton_affinity_kcal_per_mol": 231.3}
{"substituent": "acetoxy", "molecule": "CC(=O)Oc1cc(N(C)C)n[nH]1", "product": "CC(=O)Oc1cc(N(C)C)[nH+][nH]1", "proton_affinity_kcal_per_mol": 230.6}
{"substituent": "acetamido", "molecule": "CC(=O)Nc1cc(N(C)C)n[nH]1", "product": "CC(=O)Nc1cc(N(C)C)[nH+][nH]1", "proton_affinity_kcal_per_mol": 233.8}
{"substituent": "2-oxopropyl", "molecule": "CC(=O)Cc1cc(N(C)C)n[nH]1", "product": "CC(=O)Cc1cc(N(C)C)[nH+][nH]1", "proton_affinity_kcal_per_mol": 234.0}
{"substituent": "methylsulfonyl", "molecule": "CN(C)c1cc(S(C)(=O)=O)[nH]n1", "product": "CN(C)c1cc(S(C)(=O)=O)[nH][nH+]1", "proton_affinity_kcal_per_mol": 217.9}
{"substituent": "amino", "molecule": "CN(C)c1cc(N)[nH]n1", "product": "CN(C)c1cc(N)[nH][nH+]1", "proton_affinity_kcal_per_mol": 236.6}
{"substituent": "methoxycarbonyl", "molecule": "COC(=O)c1cc(N(C)C)n[nH]1", "product": "COC(=O)c1cc(N(C)C)[nH+][nH]1", "proton_affinity_kcal_per_mol": 223.0}
{"substituent": "carbamoyl", "molecule": "CN(C)c1cc(C(N)=O)[nH]n1", "product": "CN(C)c1cc(C(N)=O)[nH][nH+]1", "proton_affinity_kcal_per_mol": 223.1}